**Torsional profiles of C=Cc1cc(S)on1 (calculated, gas phase, the rest relaxed at each angle, atoms numbered as in the SMILES, hydrogens last, ±0.1 kcal/mol)**

C1-C2-C3-C4 angle (degrees)  relative energy (kcal/mol)
-150                         1.8
-120                         3.2
-90                          4.6
-60                          3.5
-30                          1.0
0                            0.0
30                           1.0
60                           3.5
90                           4.6
120                          3.2
150                          1.8
180                          1.6